Computed bond dissociation enthalpies (isolated molecules, 298.15 K, ±0.019 eV)

CS(=O)CC(=O)S:

bond: radicals formed | bond dissociation enthalpy (eV)
C-S: methyl radical, [CH3] + O=[S]CC(=O)S | 2.448
C-S: C[S]=O + [CH2]C(=O)S | 2.106
C-C: [CH2]S(C)=O + O=[C]S | 3.490
C-S: CS(=O)C[C]=O + sulfanyl radical, [SH] | 3.291
C-H: [CH2]S(=O)CC(=O)S + hydrogen atom, [H] | 4.421
C-H: CS(=O)[CH]C(=O)S + hydrogen atom, [H] | 4.132
S-H: CS(=O)CC(=O)[S] + hydrogen atom, [H] | 3.842

C#CC(C)(O)OC:

C-C: [C]#C + CO[C](C)O | 5.119
C-C: C#C[C](O)OC + methyl radical, [CH3] | 3.439
C-O: C#C[C](C)OC + hydroxyl radical, [OH] | 3.681
C-O: C#C[C](C)O + methoxy radical, C[O] | 3.290
C-O: C#CC(C)([O])O + methyl radical, [CH3] | 3.735
C-H: [C]#CC(C)(O)OC + hydrogen atom, [H] | 5.782
C-H: C#CC([CH2])(O)OC + hydrogen atom, [H] | 4.500
O-H: C#CC(C)([O])OC + hydrogen atom, [H] | 4.683
C-H: C#CC(C)(O)O[CH2] + hydrogen atom, [H] | 4.223